Calculated electron affinities of radicals (gas phase, 298.15 K, machine-learned potential, ±0.03 eV):

radical: anion; electron affinity (eV)
[CH2]C(=O)Oc1ccnc(-c2ccccc2)n1: [CH2-]C(=O)Oc1ccnc(-c2ccccc2)n1; 2.654